Reaction enthalpies from bond strengths (computed, isolated molecules, 298.15 K, bond dissociation enthalpies in kJ/mol, ±2 kJ/mol)

C=CCNC(=O)NCSC + ammonia (N) -> CSCNC(=O)NCN + ethylene (C=C)
Broken: C-C in C=CCNC(=O)NCSC 393.8, N-H in ammonia (N) 448.6
Formed: C-N in CSCNC(=O)NCN 350.6, C-H in ethylene (C=C) 462.1
ΔH = 842.4 - 812.7 = 29.7 kJ/mol

NCCNc1cccc(C(N)=O)c1 + hydrogen peroxide (OO) -> NCCNc1cccc(C(=O)O)c1 + hydroxylamine (NO)
Broken: C-N in NCCNc1cccc(C(N)=O)c1 409.1, O-O in hydrogen peroxide (OO) 209.5
Formed: C-O in NCCNc1cccc(C(=O)O)c1 455.6, N-O in hydroxylamine (NO) 265.9
ΔH = 618.6 - 721.5 = -102.9 kJ/mol